## Proton affinities (calculated, isolated molecules, 298.15 K, ±0.5 kcal/mol)

### OCC1COC(C2CC2)C1

ion formed,atom,proton affinity (kcal/mol)
OCC1C[OH+]C(C2CC2)C1,O,213.2

### CC(C)CNC(=O)NCO

ion formed,atom,proton affinity (kcal/mol)
CC(C)CNC(=[OH+])NCO,O,218.6